# Computed bond dissociation enthalpies (isolated molecules, 298.15 K, ±0.5 kcal/mol)

## CCC(N)C(=O)NCS(C)(=O)=O

{"bond": "N-H", "radicals_formed": "CCC(N)C(=O)[N]CS(C)(=O)=O + [H]", "bond_dissociation_enthalpy_kcal_per_mol": 111.0}
{"bond": "C-H", "radicals_formed": "[CH2]S(=O)(=O)CNC(=O)C(N)CC + [H]", "bond_dissociation_enthalpy_kcal_per_mol": 104.1}
{"bond": "C-N", "radicals_formed": "CCC(N)C([NH])=O + [CH2]S(C)(=O)=O", "bond_dissociation_enthalpy_kcal_per_mol": 101.6}
{"bond": "N-H", "radicals_formed": "CCC([NH])C(=O)NCS(C)(=O)=O + [H]", "bond_dissociation_enthalpy_kcal_per_mol": 100.8}
{"bond": "C-H", "radicals_formed": "[CH2]CC(N)C(=O)NCS(C)(=O)=O + [H]", "bond_dissociation_enthalpy_kcal_per_mol": 100.8}
{"bond": "C-N", "radicals_formed": "CCC(N)[C]=O + CS(=O)(=O)C[NH]", "bond_dissociation_enthalpy_kcal_per_mol": 99.8}
{"bond": "C-H", "radicals_formed": "C[CH]C(N)C(=O)NCS(C)(=O)=O + [H]", "bond_dissociation_enthalpy_kcal_per_mol": 98.4}
{"bond": "C-H", "radicals_formed": "CCC(N)C(=O)N[CH]S(C)(=O)=O + [H]", "bond_dissociation_enthalpy_kcal_per_mol": 93.3}
{"bond": "C-C", "radicals_formed": "[CH3] + [CH2]C(N)C(=O)NCS(C)(=O)=O", "bond_dissociation_enthalpy_kcal_per_mol": 90.1}
{"bond": "C-C", "radicals_formed": "CC[CH]N + CS(=O)(=O)CN[C]=O", "bond_dissociation_enthalpy_kcal_per_mol": 85.5}
{"bond": "C-N", "radicals_formed": "CC[CH]C(=O)NCS(C)(=O)=O + [NH2]", "bond_dissociation_enthalpy_kcal_per_mol": 82.5}
{"bond": "C-H", "radicals_formed": "CC[C](N)C(=O)NCS(C)(=O)=O + [H]", "bond_dissociation_enthalpy_kcal_per_mol": 81.6}
{"bond": "C-C", "radicals_formed": "[CH2]C + CS(=O)(=O)CNC(=O)[CH]N", "bond_dissociation_enthalpy_kcal_per_mol": 76.2}
{"bond": "C-S", "radicals_formed": "CCC(N)C(=O)NC[S](=O)=O + [CH3]", "bond_dissociation_enthalpy_kcal_per_mol": 71.7}
{"bond": "C-S", "radicals_formed": "[CH2]NC(=O)C(N)CC + C[S](=O)=O", "bond_dissociation_enthalpy_kcal_per_mol": 65.9}

## CCC(N)C(=O)NCSC

{"bond": "N-H", "radicals_formed": "CCC(N)C(=O)[N]CSC + [H]", "bond_dissociation_enthalpy_kcal_per_mol": 108.6}
{"bond": "C-H", "radicals_formed": "[CH2]CC(N)C(=O)NCSC + [H]", "bond_dissociation_enthalpy_kcal_per_mol": 100.8}
{"bond": "N-H", "radicals_formed": "CCC([NH])C(=O)NCSC + [H]", "bond_dissociation_enthalpy_kcal_per_mol": 100.2}
{"bond": "C-H", "radicals_formed": "C[CH]C(N)C(=O)NCSC + [H]", "bond_dissociation_enthalpy_kcal_per_mol": 99.1}
{"bond": "C-N", "radicals_formed": "CCC(N)[C]=O + CSC[NH]", "bond_dissociation_enthalpy_kcal_per_mol": 98.1}
{"bond": "C-H", "radicals_formed": "[CH2]SCNC(=O)C(N)CC + [H]", "bond_dissociation_enthalpy_kcal_per_mol": 93.8}
{"bond": "C-H", "radicals_formed": "CCC(N)C(=O)N[CH]SC + [H]", "bond_dissociation_enthalpy_kcal_per_mol": 91.3}
{"bond": "C-N", "radicals_formed": "CCC(N)C([NH])=O + [CH2]SC", "bond_dissociation_enthalpy_kcal_per_mol": 90.9}
{"bond": "C-C", "radicals_formed": "[CH3] + [CH2]C(N)C(=O)NCSC", "bond_dissociation_enthalpy_kcal_per_mol": 89.8}
{"bond": "C-H", "radicals_formed": "CC[C](N)C(=O)NCSC + [H]", "bond_dissociation_enthalpy_kcal_per_mol": 85.1}
{"bond": "C-C", "radicals_formed": "CC[CH]N + CSCN[C]=O", "bond_dissociation_enthalpy_kcal_per_mol": 83.2}
{"bond": "C-N", "radicals_formed": "CC[CH]C(=O)NCSC + [NH2]", "bond_dissociation_enthalpy_kcal_per_mol": 82.4}
{"bond": "C-S", "radicals_formed": "CCC(N)C(=O)NC[S] + [CH3]", "bond_dissociation_enthalpy_kcal_per_mol": 74.7}
{"bond": "C-C", "radicals_formed": "[CH2]C + CSCNC(=O)[CH]N", "bond_dissociation_enthalpy_kcal_per_mol": 72.5}
{"bond": "C-S", "radicals_formed": "[CH2]NC(=O)C(N)CC + C[S]", "bond_dissociation_enthalpy_kcal_per_mol": 66.9}

## CCC(N)C(=O)NCc1ccncc1

{"bond": "C-H", "radicals_formed": "CCC(N)C(=O)NCc1[c]cncc1 + [H]", "bond_dissociation_enthalpy_kcal_per_mol": 113.2}
{"bond": "N-H", "radicals_formed": "CCC(N)C(=O)[N]Cc1ccncc1 + [H]", "bond_dissociation_enthalpy_kcal_per_mol": 110.6}
{"bond": "C-H", "radicals_formed": "CCC(N)C(=O)NCc1c[c]ncc1 + [H]", "bond_dissociation_enthalpy_kcal_per_mol": 107.4}
{"bond": "C-H", "radicals_formed": "[CH2]CC(N)C(=O)NCc1ccncc1 + [H]", "bond_dissociation_enthalpy_kcal_per_mol": 101.0}
{"bond": "N-H", "radicals_formed": "CCC([NH])C(=O)NCc1ccncc1 + [H]", "bond_dissociation_enthalpy_kcal_per_mol": 100.2}
{"bond": "C-H", "radicals_formed": "C[CH]C(N)C(=O)NCc1ccncc1 + [H]", "bond_dissociation_enthalpy_kcal_per_mol": 99.4}
{"bond": "C-N", "radicals_formed": "CCC(N)[C]=O + [NH]Cc1ccncc1", "bond_dissociation_enthalpy_kcal_per_mol": 98.6}
{"bond": "C-C", "radicals_formed": "[CH2]NC(=O)C(N)CC + [c]1ccncc1", "bond_dissociation_enthalpy_kcal_per_mol": 95.8}
{"bond": "C-C", "radicals_formed": "[CH3] + [CH2]C(N)C(=O)NCc1ccncc1", "bond_dissociation_enthalpy_kcal_per_mol": 90.4}
{"bond": "C-N", "radicals_formed": "CCC(N)C([NH])=O + [CH2]c1ccncc1", "bond_dissociation_enthalpy_kcal_per_mol": 86.6}
{"bond": "C-H", "radicals_formed": "CC[C](N)C(=O)NCc1ccncc1 + [H]", "bond_dissociation_enthalpy_kcal_per_mol": 85.7}
{"bond": "C-C", "radicals_formed": "CC[CH]N + O=[C]NCc1ccncc1", "bond_dissociation_enthalpy_kcal_per_mol": 84.5}
{"bond": "C-N", "radicals_formed": "CC[CH]C(=O)NCc1ccncc1 + [NH2]", "bond_dissociation_enthalpy_kcal_per_mol": 83.3}
{"bond": "C-H", "radicals_formed": "CCC(N)C(=O)N[CH]c1ccncc1 + [H]", "bond_dissociation_enthalpy_kcal_per_mol": 81.7}
{"bond": "C-C", "radicals_formed": "[CH2]C + N[CH]C(=O)NCc1ccncc1", "bond_dissociation_enthalpy_kcal_per_mol": 73.4}

## CCCNC(=O)C(C)N

{"bond": "N-H", "radicals_formed": "CCC[N]C(=O)C(C)N + [H]", "bond_dissociation_enthalpy_kcal_per_mol": 109.5}
{"bond": "C-H", "radicals_formed": "[CH2]C(N)C(=O)NCCC + [H]", "bond_dissociation_enthalpy_kcal_per_mol": 102.2}
{"bond": "C-H", "radicals_formed": "[CH2]CCNC(=O)C(C)N + [H]", "bond_dissociation_enthalpy_kcal_per_mol": 101.6}
{"bond": "N-H", "radicals_formed": "CCCNC(=O)C(C)[NH] + [H]", "bond_dissociation_enthalpy_kcal_per_mol": 100.4}
{"bond": "C-H", "radicals_formed": "C[CH]CNC(=O)C(C)N + [H]", "bond_dissociation_enthalpy_kcal_per_mol": 99.4}
{"bond": "C-N", "radicals_formed": "[CH2]CC + CC(N)C([NH])=O", "bond_dissociation_enthalpy_kcal_per_mol": 98.2}
{"bond": "C-N", "radicals_formed": "CCC[NH] + CC(N)[C]=O", "bond_dissociation_enthalpy_kcal_per_mol": 98.0}
{"bond": "C-H", "radicals_formed": "CC[CH]NC(=O)C(C)N + [H]", "bond_dissociation_enthalpy_kcal_per_mol": 93.0}
{"bond": "C-C", "radicals_formed": "[CH3] + [CH2]CNC(=O)C(C)N", "bond_dissociation_enthalpy_kcal_per_mol": 90.4}
{"bond": "C-H", "radicals_formed": "CCCNC(=O)[C](C)N + [H]", "bond_dissociation_enthalpy_kcal_per_mol": 86.0}
{"bond": "C-C", "radicals_formed": "CCCN[C]=O + C[CH]N", "bond_dissociation_enthalpy_kcal_per_mol": 82.6}
{"bond": "C-N", "radicals_formed": "C[CH]C(=O)NCCC + [NH2]", "bond_dissociation_enthalpy_kcal_per_mol": 82.5}
{"bond": "C-C", "radicals_formed": "[CH2]C + [CH2]NC(=O)C(C)N", "bond_dissociation_enthalpy_kcal_per_mol": 82.3}
{"bond": "C-C", "radicals_formed": "CCCNC(=O)[CH]N + [CH3]", "bond_dissociation_enthalpy_kcal_per_mol": 78.8}

## CCCNC(=O)C(N)Br

{"bond": "N-H", "radicals_formed": "CCC[N]C(=O)C(N)Br + [H]", "bond_dissociation_enthalpy_kcal_per_mol": 106.7}
{"bond": "N-H", "radicals_formed": "CCCNC(=O)C([NH])Br + [H]", "bond_dissociation_enthalpy_kcal_per_mol": 103.3}
{"bond": "C-H", "radicals_formed": "[CH2]CCNC(=O)C(N)Br + [H]", "bond_dissociation_enthalpy_kcal_per_mol": 101.8}
{"bond": "C-N", "radicals_formed": "CCC[NH] + NC(Br)[C]=O", "bond_dissociation_enthalpy_kcal_per_mol": 100.1}
{"bond": "C-H", "radicals_formed": "C[CH]CNC(=O)C(N)Br + [H]", "bond_dissociation_enthalpy_kcal_per_mol": 98.4}
{"bond": "C-N", "radicals_formed": "[CH2]CC + [NH]C(=O)C(N)Br", "bond_dissociation_enthalpy_kcal_per_mol": 97.3}
{"bond": "C-H", "radicals_formed": "CC[CH]NC(=O)C(N)Br + [H]", "bond_dissociation_enthalpy_kcal_per_mol": 93.4}
{"bond": "C-C", "radicals_formed": "[CH3] + [CH2]CNC(=O)C(N)Br", "bond_dissociation_enthalpy_kcal_per_mol": 90.1}
{"bond": "C-H", "radicals_formed": "CCCNC(=O)[C](N)Br + [H]", "bond_dissociation_enthalpy_kcal_per_mol": 86.3}
{"bond": "C-N", "radicals_formed": "CCCNC(=O)[CH]Br + [NH2]", "bond_dissociation_enthalpy_kcal_per_mol": 85.1}
{"bond": "C-C", "radicals_formed": "CCCN[C]=O + N[CH]Br", "bond_dissociation_enthalpy_kcal_per_mol": 84.7}
{"bond": "C-C", "radicals_formed": "[CH2]C + [CH2]NC(=O)C(N)Br", "bond_dissociation_enthalpy_kcal_per_mol": 83.0}
{"bond": "C-Br", "radicals_formed": "CCCNC(=O)[CH]N + [Br]", "bond_dissociation_enthalpy_kcal_per_mol": 60.8}

## CCCNC(=O)C(N)C(C)(C)C

{"bond": "N-H", "radicals_formed": "CCC[N]C(=O)C(N)C(C)(C)C + [H]", "bond_dissociation_enthalpy_kcal_per_mol": 109.1}
{"bond": "C-H", "radicals_formed": "[CH2]C(C)(C)C(N)C(=O)NCCC + [H]", "bond_dissociation_enthalpy_kcal_per_mol": 102.3}
{"bond": "C-H", "radicals_formed": "[CH2]CCNC(=O)C(N)C(C)(C)C + [H]", "bond_dissociation_enthalpy_kcal_per_mol": 101.4}
{"bond": "N-H", "radicals_formed": "CCCNC(=O)C([NH])C(C)(C)C + [H]", "bond_dissociation_enthalpy_kcal_per_mol": 99.9}
{"bond": "C-H", "radicals_formed": "C[CH]CNC(=O)C(N)C(C)(C)C + [H]", "bond_dissociation_enthalpy_kcal_per_mol": 99.9}
{"bond": "C-N", "radicals_formed": "[CH2]CC + CC(C)(C)C(N)C([NH])=O", "bond_dissociation_enthalpy_kcal_per_mol": 97.5}
{"bond": "C-N", "radicals_formed": "CCC[NH] + CC(C)(C)C(N)[C]=O", "bond_dissociation_enthalpy_kcal_per_mol": 97.1}
{"bond": "C-H", "radicals_formed": "CC[CH]NC(=O)C(N)C(C)(C)C + [H]", "bond_dissociation_enthalpy_kcal_per_mol": 92.9}
{"bond": "C-C", "radicals_formed": "[CH3] + [CH2]CNC(=O)C(N)C(C)(C)C", "bond_dissociation_enthalpy_kcal_per_mol": 90.6}
{"bond": "C-H", "radicals_formed": "CCCNC(=O)[C](N)C(C)(C)C + [H]", "bond_dissociation_enthalpy_kcal_per_mol": 86.6}
{"bond": "C-C", "radicals_formed": "CCCNC(=O)C(N)[C](C)C + [CH3]", "bond_dissociation_enthalpy_kcal_per_mol": 85.5}
{"bond": "C-N", "radicals_formed": "CCCNC(=O)[CH]C(C)(C)C + [NH2]", "bond_dissociation_enthalpy_kcal_per_mol": 82.5}
{"bond": "C-C", "radicals_formed": "[CH2]C + [CH2]NC(=O)C(N)C(C)(C)C", "bond_dissociation_enthalpy_kcal_per_mol": 82.3}
{"bond": "C-C", "radicals_formed": "CCCN[C]=O + CC(C)(C)[CH]N", "bond_dissociation_enthalpy_kcal_per_mol": 81.9}
{"bond": "C-C", "radicals_formed": "CCCNC(=O)[CH]N + C[C](C)C", "bond_dissociation_enthalpy_kcal_per_mol": 74.1}